## Geometry, computed (isolated molecules, Å, at the energy minimum)

31
C14H16O
C 1.7501 3.0179 1.5849
C 1.2507 -2.8448 -1.2555
H 0.1621 4.3635 2.1167
C -0.5404 2.3505 1.9126
H 0.9994 -1.1641 -2.5196
H -2.0490 0.1485 2.3897
C -1.4686 -0.9873 0.7512
H 3.1118 1.4348 1.0882
O -1.4468 -1.5271 -1.5754
H -1.1216 1.1965 -1.0721
C -0.6107 -1.3082 -0.4349
H -0.5233 -3.4261 -0.2193
H -2.5104 -0.7193 -3.0646
H 1.8281 -3.7499 -1.1011
C 1.1109 0.7072 1.3245
H 2.3512 -2.3346 -2.9678
C 0.4317 3.3412 1.8917
C 1.5481 -2.0684 -2.2962
H -2.3299 -1.6355 0.8702
C 2.0869 1.6981 1.3085
C 0.1807 -2.5895 -0.2349
H -2.1335 1.6020 -2.5665
H 2.5099 3.7864 1.5740
C -1.6953 0.8578 -1.9205
H -1.5648 2.6041 2.1531
C -0.2211 1.0216 1.6111
C -1.9093 -0.4258 -2.2155
H 0.6348 -2.5630 0.7593
C -1.2971 0.0171 1.6194
H 0.0713 -0.4839 -0.6508
H 1.3940 -0.3198 1.1399

Structure: C=CC[C@H](/C=C\c1ccccc1)OC=C

25
C8H14FNO
H 2.7036 -1.4643 0.9312
F -2.7144 -0.4305 -1.4508
C -1.8501 1.1875 0.7531
N -0.6642 0.4265 0.8023
H 2.4788 1.7904 -0.9175
H -3.2878 0.0086 1.7651
O -1.8588 2.3940 0.7938
C -3.0139 -0.8501 -0.1580
H 1.6451 -0.4835 1.9570
C -3.1118 0.3551 0.7439
H 1.4711 -0.0734 -2.3320
H -3.9369 1.0011 0.4540
H 3.5999 0.6210 -0.2157
H 0.0054 1.3937 -0.8845
H 2.6025 -1.2181 -1.6055
C 0.2058 0.6619 -0.0945
C 1.5396 -0.0216 -0.1552
H -3.9576 -1.3904 -0.1985
C 1.6204 -0.7577 -1.4959
C 2.6127 1.0708 -0.1088
H 2.5802 1.6091 0.8380
H 0.8645 -1.5406 -1.5569
C 1.7219 -0.9950 0.9990
H -2.2177 -1.5201 0.1598
H 0.9619 -1.7745 0.9765

Structure: CC(C)(C)/C=N/C(=O)CCF

36
C13H16ClFO4S
H 2.0091 -1.0091 1.4114
H -2.0207 3.1999 -0.4983
C 1.1265 -4.2569 -1.3528
C -0.9302 -3.1291 -1.3236
C 0.0208 0.7864 0.6085
H 0.6508 3.3376 2.0298
H 1.1750 -2.4358 0.7993
C -1.1898 1.4343 0.3383
C 1.0289 3.1074 1.0379
H -3.2672 1.2044 -0.1233
C 0.0199 3.5670 0.0219
Cl 1.9306 1.1159 2.5589
H 2.2768 0.5220 -0.3817
H 0.7449 -5.1620 -1.8267
F -0.0939 4.9502 0.0688
H 0.3312 3.3058 -0.9919
H -3.1592 -1.2779 -0.2515
O 2.1576 -1.2400 -0.5909
H -1.3369 -4.1404 -1.3444
S -2.0782 3.4757 1.8749
O 0.3845 -3.1232 -1.7964
C 1.3877 -1.3874 0.6104
O -1.0246 -2.7055 0.0198
C 0.0929 -0.6239 0.5016
O 2.2381 1.4473 -0.0729
H 1.6327 -1.6452 -1.2948
C -2.3338 0.6851 0.0486
C -2.2807 -0.6896 -0.0270
C -1.3281 2.9360 0.2998
H -1.4964 -2.4597 -1.9694
H -2.0950 4.7812 1.5787
H 1.0700 -4.3618 -0.2694
C 1.2735 1.6124 0.8938
H 2.1588 -4.0975 -1.6468
H 1.9846 3.6051 0.8926
C -1.0604 -1.3289 0.1672

Structure: COCOc1ccc2c(c1CO)[C@](O)(Cl)C[C@H](F)[C@@H]2S